## Geometry and vibrations (calculated, isolated molecules, Å, at the energy minimum)

### C#C[C@H]1C(=O)N[C@H]1C(F)F, C6H5F2NO

Vibrational wavenumbers, cm⁻¹: 57, 77, 108, 130, 194, 318, 356, 379, 404, 449, 509, 575, 604, 654, 673, 702, 796, 863, 936, 1026, 1097, 1105, 1131, 1148, 1174, 1201, 1272, 1326, 1336, 1377, 1392, 1467, 1880, 2183, 3088, 3108, 3123, 3462, 3631
Zero-point energy: 271.0 kJ/mol
Entropy at 298.15 K (vibrations below 60 cm^-1 counted as 60): 402.7 J/(mol K)
Rotational constants (GHz): 1.856, 1.126, 0.777

15
C#C[C@H]1C(=O)N[C@H]1C(F)F
C 0.59 -2.15 -1.61
H 2.06 0.01 0.27
C 0.75 1.38 -0.85
C -0.03 0.45 0.87
F -2.25 0.32 1.56
O 1.17 1.96 -1.80
H 0.34 0.61 1.88
H -1.65 -0.71 -0.03
H 0.41 -3.01 -2.21
N -0.21 1.67 0.09
C 1.06 0.02 -0.16
C 0.82 -1.17 -0.94
H -0.74 2.50 0.27
C -1.28 -0.39 0.94
F -1.03 -1.49 1.70

### C#C[C@H]1C(=O)N[C@H]1[C@@H]1CO1, C7H7NO2

Vibrational wavenumbers, cm⁻¹: 47, 80, 112, 141, 219, 273, 362, 388, 438, 494, 560, 593, 648, 663, 702, 779, 797, 865, 887, 923, 978, 1018, 1079, 1102, 1122, 1150, 1165, 1174, 1193, 1257, 1302, 1324, 1378, 1403, 1450, 1535, 1870, 2180, 3075, 3102, 3125, 3145, 3222, 3462, 3625
Zero-point energy: 337.4 kJ/mol
Entropy at 298.15 K (vibrations below 60 cm^-1 counted as 60): 398.4 J/(mol K)
Rotational constants (GHz): 1.819, 1.292, 0.928

17
C#C[C@H]1C(=O)N[C@H]1[C@@H]1CO1
H -0.43 1.55 1.52
O -0.11 2.46 -0.38
H 1.65 0.75 -1.77
C 0.70 -1.13 0.49
C -0.14 1.33 0.50
C -0.64 -1.52 0.87
C -1.76 -1.83 1.17
H 1.45 -1.67 1.08
N 1.41 0.12 -1.02
C 1.05 -1.19 -1.03
H -2.13 1.81 -0.29
H -1.06 0.89 -1.46
H -2.75 -2.12 1.44
C 1.02 0.39 0.35
H 1.85 0.72 0.98
O 1.02 -2.04 -1.88
C -1.14 1.48 -0.56

### C#C[C@H]1C(=O)N[C@@H]1[C@H]1CO1, C7H7NO2

Vibrational wavenumbers, cm⁻¹: 46, 78, 110, 148, 199, 263, 366, 388, 404, 472, 528, 641, 652, 663, 695, 727, 824, 879, 897, 970, 983, 1014, 1087, 1095, 1118, 1160, 1166, 1180, 1184, 1249, 1296, 1321, 1383, 1410, 1448, 1532, 1871, 2182, 3080, 3089, 3122, 3138, 3219, 3464, 3631
Zero-point energy: 337.2 kJ/mol
Entropy at 298.15 K (vibrations below 60 cm^-1 counted as 60): 401.0 J/(mol K)
Rotational constants (GHz): 2.305, 0.966, 0.761

17
C#C[C@H]1C(=O)N[C@@H]1[C@H]1CO1
C -0.69 -0.85 -1.22
H -1.00 4.16 1.59
C 1.09 0.05 1.34
H 1.22 -1.93 -1.10
O 2.04 0.16 2.06
H -1.62 0.01 0.51
C -0.62 -0.22 0.14
C 0.36 -1.72 -1.72
H 1.00 1.11 -0.58
H 0.09 -1.87 1.50
H -1.30 -0.31 -1.94
C 0.38 0.96 0.30
C -0.61 3.25 1.22
H 0.51 -1.82 -2.79
N 0.19 -0.95 1.11
C -0.15 2.22 0.79
O -0.87 -2.26 -1.23

### C#C[C@H]1C(=O)N[C@H]1COC, C7H9NO2

Vibrational wavenumbers, cm⁻¹: 46, 92, 99, 104, 128, 198, 234, 336, 351, 378, 416, 487, 526, 565, 646, 662, 701, 777, 850, 895, 947, 1004, 1075, 1097, 1136, 1152, 1176, 1190, 1203, 1230, 1263, 1278, 1331, 1374, 1385, 1446, 1484, 1501, 1509, 1521, 1866, 2180, 2991, 3003, 3036, 3061, 3086, 3102, 3146, 3465, 3631
Zero-point energy: 396.9 kJ/mol
Entropy at 298.15 K (vibrations below 60 cm^-1 counted as 60): 423.1 J/(mol K)
Rotational constants (GHz): 1.958, 0.908, 0.694

19
C#C[C@H]1C(=O)N[C@H]1COC
H -1.35 -0.12 1.51
H -0.38 3.87 -0.40
C -0.44 0.62 -0.28
C 1.18 -1.50 1.47
N 0.77 -0.22 1.73
C -0.45 -0.28 0.92
O 2.16 -2.13 1.75
H 0.46 0.43 -0.88
H -0.78 -2.45 1.23
C -0.37 2.88 -0.85
H 1.23 0.55 2.16
H -1.22 2.78 -1.53
H 0.30 -2.94 -2.84
O -0.44 1.94 0.20
H -1.31 0.43 -0.91
C 0.17 -2.60 -1.84
C -0.13 -1.79 0.67
H 0.56 2.76 -1.42
C 0.03 -2.23 -0.70

### C#C[C@H]1C(=O)N[C@@H]1OC, C6H7NO2

Vibrational wavenumbers, cm⁻¹: 58, 94, 125, 147, 187, 279, 360, 390, 424, 440, 508, 561, 649, 661, 694, 762, 895, 990, 1029, 1049, 1087, 1132, 1167, 1174, 1189, 1245, 1299, 1325, 1397, 1408, 1487, 1503, 1516, 1878, 2179, 3010, 3032, 3071, 3099, 3160, 3463, 3633
Zero-point energy: 321.5 kJ/mol
Entropy at 298.15 K (vibrations below 60 cm^-1 counted as 60): 394.0 J/(mol K)
Rotational constants (GHz): 2.119, 1.441, 0.932

16
C#C[C@H]1C(=O)N[C@@H]1OC
C -0.58 1.73 0.91
H -0.93 -2.23 3.24
N 0.59 1.80 0.20
O -1.17 2.52 1.60
H 0.60 -1.00 -3.14
C -0.89 -1.53 2.45
H 1.26 2.54 0.08
H -1.59 0.15 -0.23
C -0.78 0.25 0.49
O 0.57 0.34 -1.63
H 1.40 -0.18 0.17
C 0.59 -1.01 -2.05
C 0.60 0.43 -0.24
H 1.48 -1.53 -1.69
C -0.86 -0.72 1.55
H -0.30 -1.55 -1.70

### C#C[C@H]1C(=O)N[C@H]1c1ccc(OC)cc1, C12H11NO2

Vibrational wavenumbers, cm⁻¹: 30, 34, 61, 90, 123, 146, 179, 217, 247, 271, 341, 357, 394, 397, 423, 460, 494, 523, 573, 594, 643, 648, 660, 698, 729, 742, 806, 820, 824, 850, 917, 930, 951, 982, 1011, 1032, 1082, 1097, 1129, 1138, 1183, 1189, 1196, 1214, 1245, 1267, 1287, 1313, 1333, 1340, 1388, 1400, 1461, 1480, 1507, 1518, 1557, 1632, 1666, 1865, 2181, 3022, 3062, 3090, 3093, 3159, 3170, 3187, 3208, 3222, 3464, 3620
Zero-point energy: 533.3 kJ/mol
Entropy at 298.15 K (vibrations below 60 cm^-1 counted as 60): 487.8 J/(mol K)
Rotational constants (GHz): 1.493, 0.312, 0.298

26
C#C[C@H]1C(=O)N[C@H]1c1ccc(OC)cc1
H 1.60 4.36 -0.11
C 0.18 -2.91 -0.51
N -2.66 -1.68 0.33
H 2.35 -3.32 0.01
H 3.15 4.31 0.76
C 0.67 0.82 1.49
H 0.86 2.61 -1.40
O 1.99 2.71 1.08
C 1.33 -3.13 -0.24
H -2.24 -0.83 -1.58
C -2.24 -2.98 0.29
H -0.77 0.91 -2.08
H -1.49 -3.09 -1.77
H -0.55 -0.90 1.78
O -2.58 -3.98 0.87
C -0.36 0.88 -1.08
C 1.09 1.82 0.60
C 0.56 1.85 -0.69
H 2.91 3.30 -0.68
C -1.21 -2.65 -0.82
C -0.24 -0.13 1.09
H 1.09 0.82 2.48
C 2.43 3.72 0.20
C -1.73 -1.17 -0.67
C -0.77 -0.12 -0.21
H -3.38 -1.24 0.87